Reaction thermochemistry, computed (gas phase, 298.15 K, ±4 kJ/mol):

{"reaction": "NC(O)(CCCl)c1ccncc1 + ClCl (chlorine) -> NC(O)(CC(Cl)Cl)c1ccncc1 + Cl (hydrogen chloride)", "type": "chlorination of a saturated carbon", "heat_of_reaction_kj_per_mol": -107.7}
{"reaction": "NC(O)(CCCl)c1ccncc1 + O[N+](=O)[O-] (nitric acid) -> NC(O)(CCCl)c1ccncc1[N+](=O)[O-] + O (water)", "type": "nitration of the aromatic ring with nitric acid", "heat_of_reaction_kj_per_mol": -101.1}
{"reaction": "NC(O)(CCO)c1ccc(C(F)(F)F)cc1 + O[N+](=O)[O-] (nitric acid) -> NC(O)(CCO)c1ccc(C(F)(F)F)cc1[N+](=O)[O-] + O (water)", "type": "nitration of the aromatic ring with nitric acid", "heat_of_reaction_kj_per_mol": -89.1}
{"reaction": "NC(O)(CCO)c1ccc(C(F)(F)F)cc1 + ClCl (chlorine) -> NC(O)(CCO)c1ccc(C(F)(F)F)cc1Cl + Cl (hydrogen chloride)", "type": "chlorination of the aromatic ring", "heat_of_reaction_kj_per_mol": -102.7}